Reaction thermochemistry, calculated (gas phase, 298.15 K, ±0.03 eV)

reaction,type,heat of reaction (eV),ΔG (eV)
CCC1CC(O)OC1=O → CCC1C=COC1=O + O,loss of water,0.765,0.273
CCC1CC(O)OC1=O → CCC1CC(=O)OC1=O + [H][H],loss of hydrogen from the alcohol,0.415,0.025
CCC1CC(S)OC1=O + ClCl → CCC1C(=O)OC(S)C1Cl + Cl,chlorination of a saturated carbon,-1.211,-1.178
CCC1CC(S)OC1=O + ClCl → CCC1(Cl)CC(S)OC1=O + Cl,chlorination of a saturated carbon,-1.227,-1.190
CCC1CCC(=O)O1 + ClCl → O=C1CCC(CCCl)O1 + Cl,chlorination of a saturated carbon,-1.239,-1.213
CCC1CCC(=O)O1 + ClCl → CCC1OC(=O)CC1Cl + Cl,chlorination of a saturated carbon,-1.246,-1.225
CN(C)C1CCC(=O)O1 + ClCl → CN(C)C1OC(=O)CC1Cl + Cl,chlorination of a saturated carbon,-1.162,-1.147
CN(C)C1CCC(=O)O1 + ClCl → CN(CCl)C1CCC(=O)O1 + Cl,chlorination of a saturated carbon,-1.357,-1.339
COC1CC(C)C(=O)O1 + ClCl → COC1CC(CCl)C(=O)O1 + Cl,chlorination of a saturated carbon,-1.196,-1.179
COC1CC(C)C(=O)O1 + ClCl → CC1CC(OCCl)OC1=O + Cl,chlorination of a saturated carbon,-1.349,-1.318
COC1CC(F)C(=O)O1 + ClCl → O=C1OC(OCCl)CC1F + Cl,chlorination of a saturated carbon,-1.322,-1.292
COC1CC(F)C(=O)O1 + ClCl → COC1(Cl)CC(F)C(=O)O1 + Cl,chlorination of a saturated carbon,-1.301,-1.272